Proton affinities, computed (isolated molecules, 298.15 K, machine-learned potential, ±2 kJ/mol):

C#Cc1cccc(N)c1

ion formed: atom; proton affinity (kJ/mol)
- C#Cc1cccc([NH3+])c1: N; 871.5

O=C1C=CC=CC1O

- OC1C=CC=CC1=[OH+]: O; 852.3